## Calculated bond lengths and angles (gas phase, atoms numbered as in the SMILES, hydrogens last)

### CC(=O)Nc1cc(OC(=O)c2ccccc2)[nH]n1

bond     length (Å)
C1-C2    1.509
C2=O3    1.215
C2-N4    1.367
N4-C5    1.391
C5:C6    1.407
C6:C7    1.375
C7-O8    1.365
O8-C9    1.356
C9=O10   1.205
C9-C11   1.480
C11:C12  1.395
C12:C13  1.387
C13:C14  1.392
C14:C15  1.391
C15:C16  1.389
C7:N17   1.345
N17:N18  1.352
N18:C5   1.327
C16:C11  1.395
C1-H19   1.088
C1-H20   1.086
C1-H21   1.088
N4-H22   1.005
C6-H23   1.071
C12-H24  1.080
C13-H25  1.080
C14-H26  1.081
C15-H27  1.080
C16-H28  1.079
N17-H29  1.003

angle      value (degrees)
C1-C2-O3   122.2
C1-C2-N4   114.8
O3-C2-N4   123.0
C2-N4-C5   125.5
N4-C5-C6   129.4
N4-C5-N18  117.5
C6-C5-N18  113.2
C5-C6-C7   102.4
C6-C7-O8   125.0
C6-C7-N17  108.8
O8-C7-N17  126.2
C7-O8-C9   121.2
O8-C9-O10  123.6
O8-C9-C11  111.5

### CC(=O)Nc1cc(OC(=O)c2nccs2)c(NO)nn1

bond     length (Å)
C1-C2    1.508
C2=O3    1.215
C2-N4    1.372
N4-C5    1.394
C5:C6    1.406
C6:C7    1.365
C7-O8    1.375
O8-C9    1.353
C9=O10   1.197
C9-C11   1.480
C11:N12  1.309
N12:C13  1.365
C13:C14  1.368
C14:S15  1.703
C7:C16   1.406
C16-N17  1.400
N17-O18  1.429
C16:N19  1.320
N19:N20  1.332
N20:C5   1.325
S15:C11  1.714
C1-H21   1.088
C1-H22   1.085
C1-H23   1.089
N4-H24   1.007
C6-H25   1.076
C13-H26  1.078
C14-H27  1.076
N17-H28  1.013
O18-H29  0.968

angle      value (degrees)
C1-C2-O3   122.5
C1-C2-N4   114.1
O3-C2-N4   123.4
C2-N4-C5   128.2
N4-C5-C6   123.5
N4-C5-N20  112.5
C6-C5-N20  124.0
C5-C6-C7   114.8
C6-C7-O8   124.8
C6-C7-C16  119.6
O8-C7-C16  115.5
C7-O8-C9   119.5
O8-C9-O10  126.1
O8-C9-C11  109.5

### CC(=O)Nc1cc(OC(F)(F)F)c2c(c1)N(C)CS2

bond     length (Å)
C1-C2    1.510
C2=O3    1.216
C2-N4    1.370
N4-C5    1.405
C5:C6    1.394
C6:C7    1.389
C7-O8    1.398
O8-C9    1.349
C9-F10   1.335
C9-F11   1.319
C9-F12   1.331
C7:C13   1.377
C13:C14  1.402
C14:C15  1.388
C14-N16  1.390
N16-C17  1.448
N16-C18  1.453
C18-S19  1.818
C15:C5   1.400
S19-C13  1.751
C1-H20   1.086
C1-H21   1.089
C1-H22   1.088
N4-H23   1.004
C6-H24   1.081
C15-H25  1.075
C17-H26  1.096
C17-H27  1.088
C17-H28  1.087
C18-H29  1.087
C18-H30  1.098

angle      value (degrees)
C1-C2-O3   121.9
C1-C2-N4   114.1
O3-C2-N4   124.0
C2-N4-C5   128.8
N4-C5-C6   116.7
N4-C5-C15  122.4
C6-C5-C15  120.9
C5-C6-C7   119.2
C6-C7-O8   119.7
C6-C7-C13  121.2
O8-C7-C13  119.0
C7-O8-C9   116.1
O8-C9-F10  112.5
O8-C9-F11  107.7